**Enthalpies of homolysis (computed, gas phase, 298.15 K, some bonds left out, machine-learned potential, ±0.5 kcal/mol)**

CSc1cc(NC(C)=O)ccn1:

bond,radicals formed,enthalpy of homolysis (kcal/mol)
C-H,CSc1cc(NC(C)=O)[c]cn1 + [H],114.3
C-H,CSc1[c]c(NC(C)=O)ccn1 + [H],113.8
C-N,CSc1c[c]ccn1 + CC([NH])=O,110.3
C-H,CSc1cc(NC(C)=O)c[c]n1 + [H],107.8
N-H,CSc1cc([N]C(C)=O)ccn1 + [H],101.0
C-H,[CH2]C(=O)Nc1ccnc(SC)c1 + [H],98.0
C-H,[CH2]Sc1cc(NC(C)=O)ccn1 + [H],94.6
C-C,CSc1cc(N[C]=O)ccn1 + [CH3],88.4
C-N,CSc1cc([NH])ccn1 + C[C]=O,87.1
C-S,C[S] + CC(=O)Nc1c[c]ncc1,84.6
C-S,[CH3] + CC(=O)Nc1ccnc([S])c1,73.7

CSc1cc(S(C)(=O)=O)ccn1:

bond,radicals formed,enthalpy of homolysis (kcal/mol)
C-H,CSc1cc(S(C)(=O)=O)[c]cn1 + [H],115.7
C-H,CSc1[c]c(S(C)(=O)=O)ccn1 + [H],115.0
C-H,CSc1cc(S(C)(=O)=O)c[c]n1 + [H],108.1
C-H,[CH2]S(=O)(=O)c1ccnc(SC)c1 + [H],104.5
C-H,[CH2]Sc1cc(S(C)(=O)=O)ccn1 + [H],94.9
C-S,C[S] + CS(=O)(=O)c1c[c]ncc1,85.1
C-S,CSc1c[c]ccn1 + C[S](=O)=O,80.3
C-S,[CH3] + CS(=O)(=O)c1ccnc([S])c1,75.3
C-S,CSc1cc([S](=O)=O)ccn1 + [CH3],72.2

CSc1cc([N+](=O)[O-])ccn1:

bond,radicals formed,enthalpy of homolysis (kcal/mol)
C-H,CSc1cc([N+](=O)[O-])[c]cn1 + [H],117.1
C-H,CSc1[c]c([N+](=O)[O-])ccn1 + [H],116.5
C-H,CSc1cc([N+](=O)[O-])c[c]n1 + [H],108.6
C-H,[CH2]Sc1cc([N+](=O)[O-])ccn1 + [H],95.1
C-S,C[S] + O=[N+]([O-])c1c[c]ncc1,85.5
C-S,[CH3] + O=[N+]([O-])c1ccnc([S])c1,75.6
C-N,CSc1c[c]ccn1 + O=[N+][O-],70.5

CSc1ccnc(C#N)c1:

bond,radicals formed,enthalpy of homolysis (kcal/mol)
C-C,CSc1c[c]ncc1 + [C]#N,125.9
C-H,CSc1[c]c(C#N)ncc1 + [H],114.0
C-H,CSc1[c]cnc(C#N)c1 + [H],113.6
C-H,CSc1c[c]nc(C#N)c1 + [H],108.2
C-H,[CH2]Sc1ccnc(C#N)c1 + [H],95.5
C-S,C[S] + N#Cc1c[c]ccn1,87.9
C-S,[CH3] + N#Cc1cc([S])ccn1,72.9

CSc1ccnc(C(=O)O)c1:

bond,radicals formed,enthalpy of homolysis (kcal/mol)
C-H,CSc1[c]c(C(=O)O)ncc1 + [H],115.2
C-H,CSc1[c]cnc(C(=O)O)c1 + [H],114.4
C-O,CSc1ccnc([C]=O)c1 + [OH],113.4
O-H,CSc1ccnc(C([O])=O)c1 + [H],113.3
C-H,CSc1c[c]nc(C(=O)O)c1 + [H],109.5
C-C,CSc1c[c]ncc1 + O=[C]O,103.2
C-H,[CH2]Sc1ccnc(C(=O)O)c1 + [H],95.7
C-S,C[S] + O=C(O)c1c[c]ccn1,88.3
C-S,[CH3] + O=C(O)c1cc([S])ccn1,73.7

CSc1ccnc(C(C)(C)C)c1:

bond,radicals formed,enthalpy of homolysis (kcal/mol)
C-H,CSc1[c]cnc(C(C)(C)C)c1 + [H],113.1
C-H,CSc1[c]c(C(C)(C)C)ncc1 + [H],111.1
C-H,CSc1c[c]nc(C(C)(C)C)c1 + [H],106.2
C-H,[CH2]C(C)(C)c1cc(SC)ccn1 + [H],102.2
C-C,CSc1c[c]ncc1 + C[C](C)C,95.9
C-H,[CH2]Sc1ccnc(C(C)(C)C)c1 + [H],94.7
C-S,C[S] + CC(C)(C)c1c[c]ccn1,86.7
C-C,CSc1ccnc([C](C)C)c1 + [CH3],76.2
C-S,[CH3] + CC(C)(C)c1cc([S])ccn1,70.9

CSc1ccnc(C(C)=O)c1:

bond,radicals formed,enthalpy of homolysis (kcal/mol)
C-H,CSc1[c]c(C(C)=O)ncc1 + [H],114.4
C-H,CSc1[c]cnc(C(C)=O)c1 + [H],113.7
C-H,CSc1c[c]nc(C(C)=O)c1 + [H],108.0
C-H,[CH2]C(=O)c1cc(SC)ccn1 + [H],95.6
C-H,[CH2]Sc1ccnc(C(C)=O)c1 + [H],95.3
C-C,CSc1c[c]ncc1 + C[C]=O,94.2
C-C,CSc1ccnc([C]=O)c1 + [CH3],88.9
C-S,C[S] + CC(=O)c1c[c]ccn1,87.4
C-S,[CH3] + CC(=O)c1cc([S])ccn1,72.7

CSc1ccnc(C)c1:

bond,radicals formed,enthalpy of homolysis (kcal/mol)
C-H,CSc1[c]c(C)ncc1 + [H],112.1
C-H,CSc1c[c]nc(C)c1 + [H],106.4
C-C,CSc1c[c]ncc1 + [CH3],99.6
C-H,[CH2]Sc1ccnc(C)c1 + [H],94.7
C-H,[CH2]c1cc(SC)ccn1 + [H],91.2
C-S,[CH3] + Cc1cc([S])ccn1,71.0